## Deprotonation enthalpy by substituent, calculated (isolated molecules, 298.15 K, from a machine-learned potential, ±2 kJ/mol)

| substituent | molecule | product | deprotonation enthalpy (kJ/mol) |
| --- | --- | --- | --- |
| cyano | N#Cc1cccc(C(=O)CCN)c1 | N#Cc1cccc(C(=O)[CH-]CN)c1 | 1453 |
| nitro | NCCC(=O)c1cccc([N+](=O)[O-])c1 | NC[CH-]C(=O)c1cccc([N+](=O)[O-])c1 | 1459 |
| methylsulfonyl | CS(=O)(=O)c1cccc(C(=O)CCN)c1 | CS(=O)(=O)c1cccc(C(=O)[CH-]CN)c1 | 1462 |
| carbamoyl | NCCC(=O)c1cccc(C(N)=O)c1 | NC[CH-]C(=O)c1cccc(C(N)=O)c1 | 1464 |
| formyl | NCCC(=O)c1cccc(C=O)c1 | NC[CH-]C(=O)c1cccc(C=O)c1 | 1469 |
| bromo | NCCC(=O)c1cccc(Br)c1 | NC[CH-]C(=O)c1cccc(Br)c1 | 1471 |
| chloro | NCCC(=O)c1cccc(Cl)c1 | NC[CH-]C(=O)c1cccc(Cl)c1 | 1473 |
| acetamido | CC(=O)Nc1cccc(C(=O)CCN)c1 | CC(=O)Nc1cccc(C(=O)[CH-]CN)c1 | 1478 |
| fluoro | NCCC(=O)c1cccc(F)c1 | NC[CH-]C(=O)c1cccc(F)c1 | 1478 |
| methylthio | CSc1cccc(C(=O)CCN)c1 | CSc1cccc(C(=O)[CH-]CN)c1 | 1483 |
| phenyl | NCCC(=O)c1cccc(-c2ccccc2)c1 | NC[CH-]C(=O)c1cccc(-c2ccccc2)c1 | 1484 |
| aminomethyl | NCCC(=O)c1cccc(CN)c1 | NC[CH-]C(=O)c1cccc(CN)c1 | 1486 |
| benzyl | NCCC(=O)c1cccc(Cc2ccccc2)c1 | NC[CH-]C(=O)c1cccc(Cc2ccccc2)c1 | 1488 |
| hydroxymethyl | NCCC(=O)c1cccc(CO)c1 | NC[CH-]C(=O)c1cccc(CO)c1 | 1488 |
| methoxy | COc1cccc(C(=O)CCN)c1 | COc1cccc(C(=O)[CH-]CN)c1 | 1490 |
| tert-butyl | CC(C)(C)c1cccc(C(=O)CCN)c1 | CC(C)(C)c1cccc(C(=O)[CH-]CN)c1 | 1492 |
| H | NCCC(=O)c1ccccc1 | NC[CH-]C(=O)c1ccccc1 | 1493 |
| cyclopropyl | NCCC(=O)c1cccc(C2CC2)c1 | NC[CH-]C(=O)c1cccc(C2CC2)c1 | 1494 |
| dimethylamino | CN(C)c1cccc(C(=O)CCN)c1 | CN(C)c1cccc(C(=O)[CH-]CN)c1 | 1497 |
| methyl | Cc1cccc(C(=O)CCN)c1 | Cc1cccc(C(=O)[CH-]CN)c1 | 1503 |